## Isomers, calculated (isolated molecules, 298.15 K)

### C11H11N5O4S3 (±0.3 kcal/mol)

isomer	ΔH relative to the lowest isomer listed (kcal/mol)
CS[C@@H](OC(=O)c1snnc1C)C(=O)N(/C=N\O)c1cscn1	3.4
CS[C@@H](OC(=O)c1snnc1C)C(=O)N(/C=N/O)c1cscn1	0.0

### C7H12O4S (±0.2 kcal/mol)

isomer	ΔH relative to the lowest isomer listed (kcal/mol)
C=C(CO)CO/C=C/S(C)(=O)=O	0.0
C=C(CO)CO/C=C\S(C)(=O)=O	0.0

### C9H10O5 (±0.6 kcal/mol)

isomer	ΔH relative to the lowest isomer listed (kcal/mol)
C#CCCC(=O)OC(=O)COC(C)=O	29.5
COC(=O)CC(=O)OCc1ccco1	12.8
O=C(O)CCOC(=O)Cc1ccco1	0.0
CC(=O)OCC(=O)OCc1ccco1	9.9

### C10H9ClO3 (±0.2 kcal/mol)

isomer	ΔH relative to the lowest isomer listed (kcal/mol)
O=C(O)CO/C=C\c1ccc(Cl)cc1	0.0
O=C(O)CO/C=C/c1ccc(Cl)cc1	0.2

### C7H10F4O2S2 (±0.2 kcal/mol)

isomer	ΔH relative to the lowest isomer listed (kcal/mol)
CS(=O)(=O)C[C@@]1(C(F)(F)F)CSC[C@H]1F	0.0
CS(=O)(=O)C[C@@]1(C(F)(F)F)CSC[C@@H]1F	0.6

### C11H18O2 (±0.2 kcal/mol)

isomer	ΔH relative to the lowest isomer listed (kcal/mol)
C=CC[C@H]1CC[C@@H](CC(=O)O)CC1	1.2
C=CC[C@H]1CC[C@H](CC(=O)O)CC1	0.0

### C11H15N2O4P (±0.3 kcal/mol)

isomer	ΔH relative to the lowest isomer listed (kcal/mol)
CP(C)[C@@H]1[C@@H](O)[C@@H](C(=O)O)[C@H]1/N=N/c1ccoc1	0.0
CP(C)[C@@H]1[C@@H](O)[C@H](C(=O)O)[C@@H]1/N=N/c1ccoc1	2.0

### C4H6BrF (±0.16 kcal/mol)

isomer	ΔH relative to the lowest isomer listed (kcal/mol)
FC[C@@H]1C[C@H]1Br	0.0
FC[C@@H]1C[C@@H]1Br	0.4